Isomers, computed (isolated molecules, 298.15 K)

**C6H14BNO4 (±0.02 eV)**

| isomer | ΔH relative to the lowest isomer listed (eV) |
| --- | --- |
| COCC/N=C(\CB(O)O)OC | 0.288 |
| CO/C(CB(O)O)=N/CCCO | 0.000 |

**C11H19N3OS (±0.011 eV)**

| isomer | ΔH relative to the lowest isomer listed (eV) |
| --- | --- |
| O=C(N[C@H]1CCSN1)N[C@H]1C[C@@H]2CCC[C@H]21 | 0.864 |
| O=C(N[C@H]1CCSN1)N[C@H]1C[C@H]2CCC[C@H]21 | 0.003 |
| O=C(N[C@H]1CCSN1)N[C@H]1C[C@@H]2CCC[C@@H]21 | 0.000 |

**C7H11ClFN5O (±0.011 eV)**

| isomer | ΔH relative to the lowest isomer listed (eV) |
| --- | --- |
| CC/C=C/N[C@](O)(F)n1nnc(CCl)n1 | 0.001 |
| CC/C=C\N[C@](O)(F)n1nnc(CCl)n1 | 0.000 |